# Oxime formation with NO by substituent, computed (isolated molecules, 298.15 K, ±0.6 kcal/mol)

substituent: molecule, product, reaction enthalpy (kcal/mol)
- difluoromethyl: CN(C)CC(=O)C(F)F, CN(C)CC(=NO)C(F)F + O, -16.4
- H: CN(C)CC=O, CN(C)CC=NO + O, -13.6
- chloromethyl: CN(C)CC(=O)CCl, CN(C)CC(CCl)=NO + O, -12.5
- 2-hydroxyethyl: CN(C)CC(=O)CCO, CN(C)CC(CCO)=NO + O, -12.4
- vinyl: C=CC(=O)CN(C)C, C=CC(CN(C)C)=NO + O, -12.4
- allyl: C=CCC(=O)CN(C)C, C=CCC(CN(C)C)=NO + O, -12.2
- cyanomethyl: CN(C)CC(=O)CC#N, CN(C)CC(CC#N)=NO + O, -11.6
- propargyl: C#CCC(=O)CN(C)C, C#CCC(CN(C)C)=NO + O, -11.5
- carboxymethyl: CN(C)CC(=O)CC(=O)O, CN(C)CC(CC(=O)O)=NO + O, -11.5
- 4-(trifluoromethyl)phenyl: CN(C)CC(=O)c1ccc(C(F)(F)F)cc1, CN(C)CC(=NO)c1ccc(C(F)(F)F)cc1 + O, -11.1
- benzyl: CN(C)CC(=O)Cc1ccccc1, CN(C)CC(Cc1ccccc1)=NO + O, -11.0
- aminomethyl: CN(C)CC(=O)CN, CN(C)CC(CN)=NO + O, -10.9